## Isomers, calculated (isolated molecules, 298.15 K)

### C8H9N5O3 (±0.7 kcal/mol)

isomer: relative enthalpy (kcal/mol)
CO[C@@H](c1nc[nH]n1)n1cnc(C(=O)O)c1: 0.0
CC(=O)Nc1cnc(OCc2nnc[nH]2)o1: 8.1
OCc1cc2nc(NO)ncc2nc1NO: 56.0
O=[N+]([O-])[C@@H]1CCCc2nnc(/C=N/O)nc21: 110.5

### C15H20O (±0.7 kcal/mol)

C=C[C@@H](CO)C[C@H](C=C)c1ccc(C)cc1: 0.0
C=C[C@@H](C[C@H](C=C)c1ccc(C)cc1)OC: 6.8

### C12H19NO4 (±0.3 kcal/mol)

CO[C@@H]1CC[C@H](OCc2cnco2)C[C@H]1OC: 0.0
CO[C@@H]1CC[C@@H](OCc2cnco2)C[C@H]1OC: 0.6
CO[C@H]1CC[C@H](OCc2cnco2)C[C@H]1OC: 1.6
CO[C@H]1CC[C@@H](OCc2cnco2)C[C@H]1OC: 2.9